Isomers (computed, gas phase, 298.15 K):

C7H15O2P (±0.5 kcal/mol)

| isomer | ΔH relative to the lowest isomer listed (kcal/mol) |
| --- | --- |
| C=CCOCOCP(C)C | 64.9 |
| C=CC[C@@](O)(OC)P(C)C | 53.6 |
| COCC/C(O)=C/P(C)C | 49.3 |
| C=C[C@@](O)(CP(C)C)OC | 47.9 |
| CO[C@@H](CC=O)CP(C)C | 47.6 |
| C=CC[C@@H](O)[C@H](O)P(C)C | 47.4 |
| COC(=O)[P@@H]CC(C)(C)C | 29.9 |
| COC/C=C/CP(C)(C)=O | 22.3 |
| CC(=O)OCCCP(C)C | 20.9 |
| CC(=O)O[C@@H](C)CP(C)C | 16.9 |
| CP(C)(=O)CCCCC=O | 0.5 |
| C[C@@H](CCC=O)P(C)(C)=O | 0.0 |

C6H10O3S (±0.2 kcal/mol)

| isomer | ΔH relative to the lowest isomer listed (kcal/mol) |
| --- | --- |
| CC(=O)/C(C)=C/S(C)(=O)=O | 0.2 |
| CC(=O)/C(C)=C\S(C)(=O)=O | 0.0 |

C10H9N3 (±0.6 kcal/mol)

| isomer | ΔH relative to the lowest isomer listed (kcal/mol) |
| --- | --- |
| C#Cc1ccc2nc(CN)[nH]c2c1 | 28.8 |
| N#Cc1ccc2c(CN)c[nH]c2c1 | 2.8 |
| Cc1ccnc(-c2ccncc2)n1 | 0.0 |

C9H15FO (±0.2 kcal/mol)

| isomer | ΔH relative to the lowest isomer listed (kcal/mol) |
| --- | --- |
| CC(C)(C)CC(=O)/C=C\CF | 0.7 |
| CC(C)(C)CC(=O)/C=C/CF | 0.0 |